# Computed conformers (isolated molecules, atoms numbered as in the SMILES, hydrogens last, ±0.004 eV)

## CO/C(CP(C)C)=N\CCC#N

conformer	shape	ΔE (eV)
1	C1-O2-C3-C4 -27°; O2-C3-C4-P5 -69°; C3-C4-P5-C6 -71°; C3-N8-C9-C10 -97°; N8-C9-C10-C11 62°	0.000
2	C1-O2-C3-C4 -8°; O2-C3-C4-P5 -79°; C3-C4-P5-C6 -172°; C3-N8-C9-C10 180°; N8-C9-C10-C11 180°	0.024
3	C1-O2-C3-C4 -32°; O2-C3-C4-P5 -86°; C3-C4-P5-C6 -56°; C3-N8-C9-C10 -97°; N8-C9-C10-C11 62°	0.029
4	C1-O2-C3-C4 -15°; O2-C3-C4-P5 -75°; C3-C4-P5-C6 -71°; C3-N8-C9-C10 83°; N8-C9-C10-C11 176°	0.046
5	C1-O2-C3-C4 -6°; O2-C3-C4-P5 -80°; C3-C4-P5-C6 -72°; C3-N8-C9-C10 -84°; N8-C9-C10-C11 -175°	0.055

## COC/C=C/C=C\CC(=O)O

conformer	shape	ΔE (eV)
1	C1-O2-C3-C4 71°; O2-C3-C4-C5 -121°; C4-C5-C6-C7 179°; C6-C7-C8-C9 84°; C7-C8-C9-O10 -100°	0.000
2	C1-O2-C3-C4 -68°; O2-C3-C4-C5 123°; C4-C5-C6-C7 180°; C6-C7-C8-C9 -144°; C7-C8-C9-O10 -13°	0.001
3	C1-O2-C3-C4 178°; O2-C3-C4-C5 -1°; C4-C5-C6-C7 -179°; C6-C7-C8-C9 -114°; C7-C8-C9-O10 120°	0.009
4	C1-O2-C3-C4 71°; O2-C3-C4-C5 -122°; C4-C5-C6-C7 -178°; C6-C7-C8-C9 -92°; C7-C8-C9-O10 107°	0.010
5	C1-O2-C3-C4 177°; O2-C3-C4-C5 125°; C4-C5-C6-C7 178°; C6-C7-C8-C9 100°; C7-C8-C9-O10 -112°	0.021

## COC/C=C\C=C\CC(=O)O

conformer	shape	ΔE (eV)
1	C1-O2-C3-C4 177°; O2-C3-C4-C5 133°; C4-C5-C6-C7 179°; C6-C7-C8-C9 128°; C7-C8-C9-O10 10°	0.000
2	C1-O2-C3-C4 -71°; O2-C3-C4-C5 122°; C4-C5-C6-C7 179°; C6-C7-C8-C9 116°; C7-C8-C9-O10 -118°	0.000
3	C1-O2-C3-C4 -178°; O2-C3-C4-C5 -132°; C4-C5-C6-C7 -178°; C6-C7-C8-C9 130°; C7-C8-C9-O10 13°	0.003
4	C1-O2-C3-C4 178°; O2-C3-C4-C5 136°; C4-C5-C6-C7 178°; C6-C7-C8-C9 116°; C7-C8-C9-O10 -120°	0.010
5	C1-O2-C3-C4 66°; O2-C3-C4-C5 38°; C4-C5-C6-C7 -179°; C6-C7-C8-C9 117°; C7-C8-C9-O10 -119°	0.031